Bonds broken and formed, calculated (gas phase, 298.15 K, bond dissociation enthalpies in kcal/mol, from a machine-learned potential, ±0.4 kcal/mol):

Nc1conn1 + Cl → NCl + c1conn1
Broken: N-C in Nc1conn1 111.3, Cl-H in Cl 103.0
Formed: N-Cl in NCl 61.3, C-H in c1conn1 122.2
ΔH = 214.3 - 183.5 = 30.8 kcal/mol